Calculated positions (pm), relaxed molecules. Atoms in no particular order

15
C4H6O4S
C 11.7 11.4 -78.6
C 8.4 112.9 178.5
H 44.3 208.4 141.2
H 50.3 104.3 -119.4
H -99.9 105.2 171.8
O 28.4 -141.9 129.4
S 80.3 -16.6 83.6
O 221.6 3.9 74.4
H 52.6 -95.7 -269.2
H 42.3 96.8 280.6
O -132.3 -114.6 -169.4
H 53.5 -202.3 -123.7
O -235.5 46.9 -42.7
C 14.3 -111.9 -169.1
C -139.7 -6.9 -87.3

Bonds of each atom but hydrogen, with their lengths:
C1: H4 108.6, S7 178.3, C14 153.0, C15 152.7
C2: H3 108.6, H5 108.8, S7 175.9, H10 108.8
O6: S7 143.1
S7: C1 178.3, C2 175.9, O6 143.1, O8 143.1
O8: S7 143.1
O11: C14 146.6, C15 135.6
O13: C15 118.6
C14: C1 153.0, H9 108.4, O11 146.6, H12 108.5
C15: C1 152.7, O11 135.6, O13 118.6

Double bonds: O6=S7, S7=O8, O13=C15

SMILES: CS(=O)(=O)[C@H]1COC1=O

Atoms in the order of the SMILES: C2, S7, O8, O6, C1, C14, O11, C15, O13

24
C9H10N2O2S
H -30.6 309.5 -252.1
H 286.8 -125.1 -138.3
C -126.3 -52.1 24.7
N 43.0 334.2 -61.8
C -22.9 264.0 -154.2
C -162.1 -88.4 170.9
H 105.0 338.2 134.0
S 146.6 -149.5 48.2
O -226.6 -37.5 258.0
C 178.9 -132.5 -127.5
C -1.4 156.1 93.8
H 8.7 118.9 194.8
C -68.8 83.0 -3.4
H -133.5 88.4 -209.1
C 52.2 279.8 59.8
N -89.0 -204.4 163.3
H -61.0 -271.7 232.8
H -210.4 -72.7 -41.4
C -80.2 139.7 -130.1
O 198.3 -282.1 90.0
C -32.7 -177.1 32.7
H 131.3 -41.8 -164.5
H -47.3 -256.0 -41.4
H 142.4 -221.2 -179.0

Bonds of each atom but hydrogen, with their lengths:
C3: C6 154.8, C13 149.5, H18 108.9, C21 156.4
N4: C5 133.4, C15 133.5
C5: H1 108.2, N4 133.4, C19 139.0
C6: C3 154.8, O9 119.7, N16 137.3
S8: C10 179.5, O20 148.3, C21 182.1
O9: C6 119.7
C10: H2 108.7, S8 179.5, H22 108.9, H24 108.9
C11: H12 108.1, C13 139.0, C15 139.0
C13: C3 149.5, C11 139.0, C19 139.3
C15: N4 133.5, H7 108.2, C11 139.0
N16: C6 137.3, H17 100.7, C21 144.8
C19: C5 139.0, C13 139.3, H14 108.2
O20: S8 148.3
C21: C3 156.4, S8 182.1, N16 144.8, H23 109.2

Double bonds: C6=O9, S8=O20
Aromatic bonds: N4:C5, N4:C15, C5:C19, C11:C13, C11:C15, C13:C19

SMILES: C[S@](=O)[C@H]1NC(=O)[C@H]1c1ccncc1

Atoms in the order of the SMILES: C10, S8, O20, C21, N16, C6, O9, C3, C13, C19, C5, N4, C15, C11

19
C5H11FN2
H -170.2 -21.8 -107.0
H -298.3 7.5 13.6
C 124.4 9.6 176.6
H 106.8 -186.5 0.9
H 103.6 90.0 -303.2
N 50.7 61.2 -222.8
F -188.7 166.7 -40.8
H -123.2 -107.9 129.7
H 37.1 135.0 -155.2
H -121.3 61.4 181.3
C -101.3 -5.0 97.1
C 90.4 -58.7 -165.8
H 119.6 -86.2 230.6
H 227.5 26.5 146.1
C -195.6 30.3 -14.8
C 81.3 -87.2 -35.3
H 94.6 89.1 244.6
H 123.7 -134.8 -234.9
N 38.8 10.9 59.1

Bonds of each atom but hydrogen, with their lengths:
C3: H13 110.1, H14 108.8, H17 108.8, N19 145.4
N6: H5 100.5, H9 101.0, C12 138.6
F7: C15 139.0
C11: H8 110.1, H10 109.1, C15 150.5, N19 146.0
C12: N6 138.6, C16 133.9, H18 108.1
C15: H1 108.9, H2 109.0, F7 139.0, C11 150.5
C16: H4 108.7, C12 133.9, N19 142.6
N19: C3 145.4, C11 146.0, C16 142.6

Double bond: C12=C16

C16=C12 Z: N19 and N6 on the same side

SMILES: CN(/C=C\N)CCF

Atoms in the order of the SMILES: C3, N19, C16, C12, N6, C11, C15, F7

11
C4H4BrNO
H -53.6 200.6 48.5
C -9.4 -127.8 -180.3
C -3.7 -5.2 24.5
O 22.3 -114.5 97.7
H -40.7 85.9 -162.8
H -74.2 100.5 195.1
Br 161.5 172.3 169.8
H 31.0 -191.5 40.1
C -14.3 117.9 106.3
N 1.3 -232.4 -229.5
C -20.3 -5.3 -109.2

Bonds of each atom but hydrogen, with their lengths:
C2: N10 116.1, C11 142.1
C3: O4 134.1, C9 148.2, C11 134.7
O4: C3 134.1, H8 96.6
Br7: C9 194.7
C9: H1 108.3, C3 148.2, H6 108.5, Br7 194.7
N10: C2 116.1
C11: C2 142.1, C3 134.7, H5 107.7

Double bond: C3=C11
Triple bond: C2#N10

C11=C3 Z: C2 and O4 on the same side

SMILES: N#C/C=C(\O)CBr

Atoms in the order of the SMILES: N10, C2, C11, C3, O4, C9, Br7